**Geometry and vibrations, computed (isolated molecules, Å, at the energy minimum)**

CCN1[C@H](C(=O)O)C[C@@H](F)[C@@]1(NC(=O)c1ccno1)C(F)(F)F, C12H13F4N3O4

36
CCN1[C@H](C(=O)O)C[C@@H](F)[C@@]1(NC(=O)c1ccno1)C(F)(F)F
H 1.5462 1.8096 -0.8818
H 0.4492 1.3474 1.5864
C 1.2605 1.2365 -1.7599
F 1.9013 -0.1792 2.7466
C -2.7443 3.0922 0.4436
N 0.7120 -0.9456 -0.6350
H 2.6167 -0.4042 -1.3969
F 2.7576 0.4327 0.8828
H -1.3590 -1.0791 -1.4032
C 0.6289 -0.6132 0.7577
H 1.0480 -3.4671 0.9518
N -1.4272 4.4030 1.7414
C -2.5528 4.3474 1.0763
C -0.4637 -2.6840 -1.9363
F 2.6619 -1.6634 1.3705
H 0.2033 1.4009 -1.9643
O -0.8297 3.1604 1.5637
H -3.1917 5.2140 1.0719
C 1.5538 -0.2455 -1.6050
H -1.2621 -1.5306 1.1700
H 1.5231 -2.8171 -1.2300
C 2.0039 -0.5123 1.4624
H -3.5593 2.7491 -0.1648
C 0.5902 -2.3793 -0.8703
C 0.1922 -2.9901 0.4823
C -1.6315 2.4037 0.7916
O -1.8943 0.3235 -0.2558
H -0.6071 -3.7205 0.3925
N -0.0106 0.6723 0.9962
O -0.3994 -3.6735 -2.6146
C -0.2147 -1.7903 1.3084
O -1.4741 -1.8207 -2.0287
F -0.0064 -1.9907 2.6532
H 1.3449 -0.7346 -2.5575
C -1.1973 1.0291 0.4585
H 1.8316 1.6194 -2.6040

Harmonic vibrations (cm^-1): 27, 47, 56, 63, 73, 82, 97, 100, 113, 145, 162, 180, 200, 208, 232, 240, 251, 282, 298, 320, 326, 328, 360, 394, 443, 480, 489, 493, 515, 544, 575, 611, 617, 635, 642, 682, 720, 756, 773, 778, 814, 816, 840, 842, 862, 921, 925, 930, 937, 955, 1004, 1023, 1036, 1046, 1081, 1095, 1116, 1127, 1147, 1155, 1193, 1195, 1212, 1238, 1246, 1254, 1259, 1270, 1292, 1313, 1325, 1337, 1349, 1365, 1368, 1377, 1391, 1412, 1414, 1442, 1501, 1505, 1512, 1512, 1529, 1574, 1654, 1732, 1829, 3013, 3052, 3055, 3073, 3098, 3112, 3126, 3145, 3154, 3259, 3295, 3545, 3608
Zero-point energy: 694.7 kJ/mol
Entropy at 298.15 K (vibrations below 60 cm^-1 counted as 60): 627.8 J/(mol K)
Rotational constants (GHz): 0.373, 0.211, 0.173

CC(=O)CN(Cl)C(=O)O, C4H6ClNO3

15
CC(=O)CN(Cl)C(=O)O
O 1.3219 0.5577 0.7803
C -0.8105 0.2427 -0.2325
C 0.1259 0.5349 0.9352
Cl 0.4759 1.4276 -2.2207
H -1.3911 -0.6500 -0.0024
O 0.4331 -2.0876 -0.8313
H 1.9583 -1.9835 -2.5237
H -1.5024 1.0715 -0.3733
C 0.6399 -1.1409 -1.5510
H 0.1817 1.1304 2.9808
O 1.5356 -1.1178 -2.5428
C -0.5409 0.7538 2.2643
N -0.1106 0.0135 -1.4750
H -1.3781 1.4452 2.1725
H -0.9388 -0.1977 2.6195

Harmonic vibrations (cm^-1): 39, 69, 87, 110, 126, 244, 291, 348, 390, 451, 493, 533, 541, 638, 741, 772, 820, 850, 980, 1000, 1115, 1156, 1204, 1240, 1312, 1385, 1402, 1437, 1471, 1475, 1487, 1785, 1802, 3045, 3076, 3116, 3130, 3167, 3807
Zero-point energy: 281.9 kJ/mol
Entropy at 298.15 K (vibrations below 60 cm^-1 counted as 60): 413.8 J/(mol K)
Rotational constants (GHz): 1.987, 1.118, 0.862

C#Cc1nsnc1B(O)O, C4H3BN2O2S

13
C#Cc1nsnc1B(O)O
C 0.8892 -0.5187 0.7721
C -0.4519 -0.0313 0.6521
N -1.1230 -0.1352 1.7991
O -2.5122 0.9625 -0.4305
H -2.8196 0.8099 0.4674
C 1.8613 -0.5467 -0.2687
H -1.1658 1.0818 -2.4381
C 2.6767 -0.5640 -1.1557
O -0.5901 0.7043 -1.7691
H 3.3938 -0.5779 -1.9383
N 1.1915 -0.9714 1.9865
B -1.2204 0.5761 -0.5795
S -0.1293 -0.7894 2.9027

Harmonic vibrations (cm^-1): 51, 108, 140, 168, 170, 316, 374, 410, 513, 516, 559, 575, 586, 635, 653, 662, 666, 763, 775, 853, 873, 1015, 1049, 1110, 1285, 1320, 1432, 1459, 1500, 2182, 3464, 3828, 3853
Zero-point energy: 202.5 kJ/mol
Entropy at 298.15 K (vibrations below 60 cm^-1 counted as 60): 398.4 J/(mol K)
Rotational constants (GHz): 1.458, 1.140, 0.640

O=S(=O)(Nc1cncnn1)[C@H]1NCC[C@H]1Nc1nnco1, C9H12N8O3S

33
O=S(=O)(Nc1cncnn1)[C@H]1NCC[C@H]1Nc1nnco1
H -3.1347 0.2123 -2.9016
C 2.8291 0.2836 -0.0617
C 4.9747 0.1793 -0.7342
S 0.0165 -1.2361 -0.2139
C -2.1176 0.5284 0.0692
C 2.5695 -0.7380 -0.9941
H 0.0561 1.1894 5.0685
C -0.2527 1.3016 4.0465
H -0.0567 1.0907 -0.4558
H 1.3012 -2.0529 -1.8883
O 0.5043 -1.1291 1.1256
H -2.3107 1.5979 -0.0030
C -3.1330 -0.2600 -0.7603
C -0.7907 0.3191 -0.6895
N 1.3048 -1.2714 -1.2461
H -2.4316 -1.3607 -2.4952
H -4.1078 0.2188 -0.7401
C -1.2870 0.8365 2.2825
C -2.5302 -0.3239 -2.1731
N 4.0559 0.7445 0.0636
O -0.8051 -2.3357 -0.6157
N -1.2274 0.3492 -2.0442
N -2.1584 0.1759 1.4705
N -0.5679 1.8740 1.9997
O -1.1550 0.4047 3.5512
H 2.0598 0.7042 0.5721
H -3.2361 -1.2641 -0.3519
N 3.5268 -1.2514 -1.7507
H -2.2365 -0.8089 1.6761
N 0.1144 2.1817 3.1925
H -0.5305 0.0843 -2.7232
N 4.7662 -0.7807 -1.6209
H 5.9902 0.5369 -0.6547

Harmonic vibrations (cm^-1): 8, 22, 41, 56, 79, 104, 122, 142, 148, 158, 196, 217, 237, 288, 311, 332, 349, 356, 392, 394, 453, 479, 527, 540, 562, 593, 628, 636, 642, 681, 687, 734, 748, 776, 794, 803, 826, 850, 877, 914, 922, 927, 949, 960, 985, 987, 1017, 1050, 1053, 1068, 1102, 1119, 1141, 1154, 1155, 1174, 1185, 1203, 1222, 1252, 1253, 1274, 1292, 1309, 1321, 1345, 1348, 1356, 1382, 1407, 1414, 1448, 1455, 1457, 1501, 1538, 1540, 1567, 1575, 1607, 1661, 3052, 3078, 3088, 3093, 3099, 3139, 3189, 3220, 3304, 3567, 3585, 3586
Zero-point energy: 648.3 kJ/mol
Entropy at 298.15 K (vibrations below 60 cm^-1 counted as 60): 573.1 J/(mol K)
Rotational constants (GHz): 0.410, 0.245, 0.177

O=S(=O)(Nc1cncnn1)[C@H]1NCC[C@@H]1Nc1nnco1, C9H12N8O3S

33
O=S(=O)(Nc1cncnn1)[C@H]1NCC[C@@H]1Nc1nnco1
O 3.3512 -0.6812 -2.2507
O -2.0607 -0.5988 0.5168
H 4.2826 0.9166 -3.2389
H 0.0808 1.1687 -0.5400
C -2.8053 4.5609 -0.2095
H 0.8791 -3.9131 -0.0495
C 0.4554 -1.8228 -0.3787
H -0.2834 -1.3858 -1.0464
N -2.9977 3.9288 0.9583
N 1.7123 -1.8664 -1.1065
C 2.1492 -0.7029 -1.6431
C 3.4041 0.6095 -2.7036
N 1.5226 0.4315 -1.6924
H -3.4034 5.4386 -0.4041
N 0.5922 -2.0030 1.9673
S -0.9333 0.0349 1.1389
C -0.3017 -3.0915 1.5574
H -0.7951 -3.6115 -0.5107
H -2.3447 2.3259 2.0863
C 0.5408 -1.0085 0.9323
H 1.3848 -0.3205 0.9697
N -0.4595 1.3827 0.3105
C -2.2432 2.8681 1.1566
N -1.1963 3.1383 -0.9703
H 0.3871 -1.6203 2.8819
N -1.9497 4.2219 -1.1602
H -0.0739 -3.9908 2.1243
C 0.0369 -3.2327 0.0755
H -1.3577 -2.8460 1.6910
H 2.4296 -2.4726 -0.7414
N 2.3655 1.2961 -2.4129
O -1.0412 0.3763 2.5270
C -1.3271 2.4696 0.1653

Harmonic vibrations (cm^-1): 15, 21, 44, 54, 76, 81, 96, 138, 161, 174, 184, 208, 265, 289, 306, 327, 346, 374, 391, 450, 465, 490, 535, 540, 583, 625, 634, 642, 676, 717, 743, 755, 777, 793, 795, 828, 854, 865, 884, 913, 927, 932, 957, 963, 990, 1000, 1003, 1041, 1051, 1064, 1099, 1109, 1125, 1150, 1159, 1162, 1187, 1207, 1227, 1238, 1253, 1268, 1286, 1307, 1329, 1343, 1345, 1353, 1384, 1396, 1414, 1449, 1464, 1484, 1495, 1534, 1538, 1576, 1579, 1611, 1662, 3039, 3068, 3095, 3110, 3116, 3142, 3203, 3216, 3254, 3306, 3539, 3604
Zero-point energy: 648.8 kJ/mol
Entropy at 298.15 K (vibrations below 60 cm^-1 counted as 60): 574.3 J/(mol K)
Rotational constants (GHz): 0.401, 0.234, 0.159

C=NC(=O)Cc1ccncc1, C8H8N2O

19
C=NC(=O)Cc1ccncc1
C 0.2915 -1.9265 1.5498
O -2.7173 0.9191 -0.9205
N 1.6223 -1.9314 1.4263
H -0.8462 -0.8649 -2.2918
C -0.5121 -0.8420 1.2242
C -0.7559 1.5056 0.3402
H -0.1525 -2.8371 1.9307
C -0.5058 0.0987 -2.6708
H 1.9840 1.1937 0.2249
H -0.1203 2.3674 0.1468
C 0.0845 0.3197 0.7390
H -1.5855 -0.9016 1.3460
N -0.7582 1.1958 -2.0858
C -1.5362 1.1639 -0.9133
H 3.2624 -0.8295 0.8645
C 1.4674 0.3215 0.6014
H -1.4765 1.7479 1.1180
H 0.0706 0.1150 -3.5884
C 2.1841 -0.8154 0.9588

Harmonic vibrations (cm^-1): 24, 32, 49, 95, 216, 281, 303, 383, 395, 480, 520, 554, 676, 700, 748, 798, 808, 839, 889, 895, 961, 982, 1006, 1008, 1077, 1093, 1101, 1129, 1220, 1230, 1243, 1252, 1278, 1311, 1372, 1446, 1478, 1510, 1531, 1612, 1645, 1704, 1772, 3063, 3078, 3142, 3173, 3175, 3184, 3192, 3195
Zero-point energy: 387.9 kJ/mol
Entropy at 298.15 K (vibrations below 60 cm^-1 counted as 60): 415.7 J/(mol K)
Rotational constants (GHz): 2.191, 0.751, 0.698